# Reaction thermochemistry (computed, isolated molecules, 298.15 K, ±0.02 to 0.05 eV)

reaction	type	reaction enthalpy (eV)
COCCC(=O)C=CO + ClCl = O=C(C=CO)CCOCCl + Cl	chlorination of a saturated carbon	-1.420
COCCC(=O)C=CO + O = COCCC(=O)C(O)CO	addition of water to the C=C bond	0.057
COCCC(=O)C=CO + CO = COCCC(O)(C=CO)OC	addition of methanol to the carbonyl group	-0.138
COCCC(=O)C=CO + Br = COCCC(=O)CC(O)Br	addition of hydrogen bromide to the C=C bond	-0.332
COc1ccc(C=CC(=O)C[Si](C)(C)C)cc1 + [H][H] = COc1ccc(C=CC(O)C[Si](C)(C)C)cc1	hydrogenation of the C=O bond	-0.369
COc1ccc(C=CC(=O)C[Si](C)(C)C)cc1 + ClCl = COc1ccc(C=CC(=O)C[Si](C)(C)C)cc1Cl + Cl	chlorination of the aromatic ring	-1.192
COc1ccc(C=CC(=O)C[Si](C)(C)C)cc1 + C=CC=C = COc1ccc(C2CC=CCC2C(=O)C[Si](C)(C)C)cc1	Diels-Alder reaction with 1,3-butadiene	-1.555
COc1ccc(C=CC(=O)C[Si](C)(C)C)cc1 + Br = COc1ccc(CC(Br)C(=O)C[Si](C)(C)C)cc1	addition of hydrogen bromide to the C=C bond	-0.608
COc1ccc(C=CC(=O)Cc2ccco2)cc1 + Br = COc1ccc(C(Br)CC(=O)Cc2ccco2)cc1	addition of hydrogen bromide to the C=C bond	-0.532
COc1ccc(C=CC(=O)Cc2ccco2)cc1 + NO = COc1ccc(C=CC(Cc2ccco2)=NO)cc1 + O	oxime formation	-0.505
COc1ccc(C=CC(=O)Cc2ccco2)cc1 + [H][H] = COc1ccc(CCC(=O)Cc2ccco2)cc1	hydrogenation of the C=C bond	-1.109
COc1ccc(C=CC(=O)Cc2ccco2)cc1 + Cl = COc1ccc(CC(Cl)C(=O)Cc2ccco2)cc1	addition of hydrogen chloride to the C=C bond	-0.445
COc1ccc(CC(=O)C=CC(F)F)cc1 + ClCl = COc1ccc(CC(=O)C=CC(F)F)c(Cl)c1 + Cl	chlorination of the aromatic ring	-1.275
COc1ccc(CC(=O)C=CC(F)F)cc1 + Cl = COc1ccc(CC(=O)C(Cl)CC(F)F)cc1	addition of hydrogen chloride to the C=C bond	-0.678
COc1ccc(CC(=O)C=CC(F)F)cc1 + C = CC(=O)C=CC(F)F + COc1ccc(C)cc1	exchange of groups with methane	0.098
COc1ccc(CC(=O)C=CC(F)F)cc1 + O[N+](=O)[O-] = COc1ccc(CC(=O)C=CC(F)F)c([N+](=O)[O-])c1 + O	nitration of the aromatic ring with nitric acid	-1.263
CP(C)C=CC(=O)CC(C)(C)C + O = CP(C)C(O)CC(=O)CC(C)(C)C	addition of water to the C=C bond	-0.404
CP(C)C=CC(=O)CC(C)(C)C + C#N = CP(C)C=CC(O)(C#N)CC(C)(C)C	addition of hydrogen cyanide to the carbonyl group	-0.285
CP(C)C=CC(=O)CC(C)(C)C + Br = CP(C)CC(Br)C(=O)CC(C)(C)C	addition of hydrogen bromide to the C=C bond	-0.625
CP(C)C=CC(=O)CC(C)(C)C + C = C=CP(C)C + CC(=O)CC(C)(C)C	exchange of groups with methane	0.261
CS(=O)(=O)C=CC(=O)CS(C)(=O)=O + NO = CS(=O)(=O)C=CC(CS(C)(=O)=O)=NO + O	oxime formation	-0.675
CS(=O)(=O)C=CC(=O)CS(C)(=O)=O + Cl = CS(=O)(=O)CC(=O)C(Cl)CS(C)(=O)=O	addition of hydrogen chloride to the C=C bond	-0.684
CS(=O)(=O)C=CC(=O)CS(C)(=O)=O + C#N = CS(=O)(=O)C=CC(O)(C#N)CS(C)(=O)=O	addition of hydrogen cyanide to the carbonyl group	-0.482
CS(=O)(=O)C=CC(=O)CS(C)(=O)=O + CN = CN=C(C=CS(C)(=O)=O)CS(C)(=O)=O + O	imine formation with methylamine	-0.134
CS(=O)(=O)CC(=O)C=CCCO + ClCl = CS(=O)(=O)C(Cl)C(=O)C=CCCO + Cl	chlorination of a saturated carbon	-0.816
CS(=O)(=O)CC(=O)C=CCCO + C = CCS(C)(=O)=O + O=CC=CCCO	exchange of groups with methane	0.391
CS(=O)(=O)CC(=O)C=CCCO + CO = COC(O)(C=CCCO)CS(C)(=O)=O	addition of methanol to the carbonyl group	-0.319
CS(=O)(=O)CC(=O)C=CCCO + Cl = CS(=O)(=O)CC(=O)CC(Cl)CCO	addition of hydrogen chloride to the C=C bond	-0.630
CS(=O)C=CC(=O)C[Si](C)(C)C + BrBr = CS(=O)C(Br)C(Br)C(=O)C[Si](C)(C)C	addition of bromine to the C=C bond	-1.025
CS(=O)C=CC(=O)C[Si](C)(C)C + C#N = CS(=O)C=CC(O)(C#N)C[Si](C)(C)C	addition of hydrogen cyanide to the carbonyl group	-0.204
CS(=O)C=CC(=O)C[Si](C)(C)C + ClCl = CS(=O)C=CC(=O)C(Cl)[Si](C)(C)C + Cl	chlorination of a saturated carbon	-1.108
CS(=O)C=CC(=O)C[Si](C)(C)C + O = CS(=O)CC(O)C(=O)C[Si](C)(C)C	addition of water to the C=C bond	-0.578
CSC=CC(=O)CCCO = C=CCC(=O)C=CSC + O	loss of water	0.474
CSC=CC(=O)CCCO + ClCl = CSC=CC(=O)CCC(O)Cl + Cl	chlorination of a saturated carbon	-1.462
CSC=CC(=O)CCCO + Br = CSCC(Br)C(=O)CCCO	addition of hydrogen bromide to the C=C bond	-0.465
CSC=CC(=O)CCCO + Cl = CSCC(Cl)C(=O)CCCO	addition of hydrogen chloride to the C=C bond	-0.395
CSC=CC(C)=O + NO = CSC=CC(C)=NO + O	oxime formation	-0.461
CSC=CC(C)=O + ClCl = CSC=CC(=O)CCl + Cl	chlorination of a saturated carbon	-1.085
CSC=CC(C)=O + Br = CSC(Br)CC(C)=O	addition of hydrogen bromide to the C=C bond	-0.574
CSC=CC(C)=O + C#N = CSC=CC(C)(O)C#N	addition of hydrogen cyanide to the carbonyl group	-0.317
CSCC(=O)C=CCC(C)=O + C#N = CSCC(O)(C#N)C=CCC(C)=O	addition of hydrogen cyanide to the carbonyl group	-0.309
CSCC(=O)C=CCC(C)=O + O = CSCC(=O)C(O)CCC(C)=O	addition of water to the C=C bond	-0.452
CSCC(=O)C=CCC(C)=O + Cl = CSCC(=O)C(Cl)CCC(C)=O	addition of hydrogen chloride to the C=C bond	-0.546
CSCC(=O)C=CCC(C)=O + C=CC=C = CSCC(=O)C1CC=CCC1CC(C)=O	Diels-Alder reaction with 1,3-butadiene	-1.633
CSCC(=O)C=CCCl + BrBr = CSCC(=O)C(Br)C(Br)CCl	addition of bromine to the C=C bond	-1.148
CSCC(=O)C=CCCl + C=CC=C = CSCC(=O)C1CC=CCC1CCl	Diels-Alder reaction with 1,3-butadiene	-1.768
CSCC(=O)C=CCCl + Cl = CSCC(=O)C(Cl)CCCl	addition of hydrogen chloride to the C=C bond	-0.600
CSCC(=O)C=CCCl + Cl = CSCC(=O)CC(Cl)CCl	addition of hydrogen chloride to the C=C bond	-0.638